## Calculated bond lengths and angles of C=C[C@@H](S/C=C\B(O)O)[N+](=O)[O-] (isolated molecules, atoms numbered as in the SMILES, hydrogens last)

| bond | length (Å) |
| --- | --- |
| C1=C2 | 1.329 |
| C2-C3 | 1.499 |
| C3-S4 | 1.791 |
| S4-C5 | 1.767 |
| C5=C6 | 1.339 |
| C6-B7 | 1.575 |
| B7-O8 | 1.362 |
| B7-O9 | 1.354 |
| C3-N10 | 1.522 |
| N10=O11 | 1.217 |
| N10-O12 | 1.221 |

| angle | value (degrees) |
| --- | --- |
| C1-C2-C3 | 125.4 |
| C2-C3-S4 | 109.5 |
| C2-C3-N10 | 109.7 |
| S4-C3-N10 | 112.0 |
| C3-S4-C5 | 99.1 |
| S4-C5-C6 | 122.8 |
| C5-C6-B7 | 128.2 |
| C6-B7-O8 | 115.7 |
| C6-B7-O9 | 125.3 |
| O8-B7-O9 | 119.0 |
| C3-N10-O11 | 115.6 |
| C3-N10-O12 | 119.1 |
| O11-N10-O12 | 125.3 |